Computed electron affinities of radicals (gas phase, 298.15 K, ±0.02 eV):

radical: anion; electron affinity (eV)
- [NH]C=CC=CF: [NH-]C=CC=CF; 1.504
- [NH]C=CC=CCl: [NH-]C=CC=CCl; 1.732
- C#CC=CC=N[CH]C#N: C#CC=CC=N[CH-]C#N; 2.322
- [O]CCC=CC=CC=O: O=CC=CC=CCC[O-]; 2.450
- [C]#CC=CC=N: [C-]#CC=CC=N; 3.507
- [C]#CC=CC=NCC#N: [C-]#CC=CC=NCC#N; 3.783
- [C]#CC=CC=NC=O: [C-]#CC=CC=NC=O; 3.984